# Calculated geometry (gas phase, Å, at the energy minimum)

## C#CC=C=CC(=O)O, C6H4O2

Rotational constants (GHz): 6.093, 0.921, 0.870

12
C#CC=C=CC(=O)O C6H4O2
C 0.4439 0.1912 -3.2045
C 0.4562 0.5940 -2.0679
C 0.4553 1.1111 -0.7393
C 0.5533 0.3510 0.3298
C 0.5744 -0.3924 1.4052
C -0.6672 -0.9130 2.0501
O -0.6368 -1.5639 3.0553
O -1.8330 -0.6138 1.4478
H 0.4371 -0.1735 -4.2017
H 0.3807 2.1849 -0.6124
H 1.4990 -0.6719 1.8906
H -1.6627 -0.1038 0.6472

## C[C@@]1(C(F)(F)F)OC[C@H](Cl)C[C@@H]1C(=O)Nc1cccnc1, C13H14ClF3N2O2

Rotational constants (GHz): 0.530, 0.155, 0.140

35
C[C@@]1(C(F)(F)F)OC[C@H](Cl)C[C@@H]1C(=O)Nc1cccnc1 C13H14ClF3N2O2
C -1.8961 1.4742 0.1575
C -0.7613 1.2970 1.1569
C 0.3227 2.3413 0.8168
F 0.6880 2.2447 -0.4657
F 1.4293 2.2215 1.5551
F -0.1441 3.5755 1.0074
O -1.3484 1.6099 2.4059
C -0.5729 1.3697 3.5771
C -0.2039 -0.0957 3.6507
Cl 0.7570 -0.3716 5.1285
C 0.5786 -0.5007 2.4210
C -0.2334 -0.1628 1.1678
C 0.5795 -0.5450 -0.0693
O 1.7903 -0.4730 -0.0907
N -0.1780 -0.9817 -1.1203
C 0.2560 -1.3465 -2.4049
C 1.5722 -1.2534 -2.8492
C 1.8352 -1.6413 -4.1569
C 0.8034 -2.1002 -4.9629
N -0.4620 -2.1913 -4.5418
C -0.7137 -1.8208 -3.2924
H -2.6897 0.7735 0.4099
H -2.2937 2.4827 0.2373
H -1.5627 1.3060 -0.8630
H -1.2121 1.6554 4.4077
H 0.3284 1.9835 3.5973
H -1.1061 -0.6963 3.7566
H 0.7842 -1.5705 2.4362
H 1.5360 0.0136 2.3992
H -1.1453 -0.7680 1.1832
H -1.1698 -1.0435 -0.9662
H 2.3472 -0.8943 -2.1941
H 2.8411 -1.5849 -4.5462
H 0.9905 -2.4067 -5.9828
H -1.7464 -1.9003 -2.9657

## C[C@@]1(C(F)(F)F)OC[C@H](Cl)C[C@H]1C(=O)Nc1cccnc1, C13H14ClF3N2O2

Rotational constants (GHz): 0.485, 0.171, 0.154

35
C[C@@]1(C(F)(F)F)OC[C@H](Cl)C[C@H]1C(=O)Nc1cccnc1 C13H14ClF3N2O2
C -2.5333 0.9532 0.1684
C -1.9216 -0.4267 0.3707
C -1.5589 -0.5885 1.8521
F -0.7113 0.3755 2.2381
F -0.9579 -1.7574 2.0962
F -2.6307 -0.5156 2.6329
O -2.8716 -1.4634 0.1708
C -3.3363 -1.5952 -1.1565
C -2.2107 -1.8714 -2.1325
Cl -1.5595 -3.5231 -1.8667
C -1.1045 -0.8450 -1.9718
C -0.6819 -0.7217 -0.5075
C 0.4110 0.3316 -0.4027
O 0.2932 1.4302 -0.9145
N 1.5201 -0.0840 0.2720
C 2.6663 0.6623 0.5880
C 2.9206 1.9518 0.1294
C 4.1075 2.5524 0.5305
C 4.9853 1.8645 1.3550
N 4.7476 0.6253 1.7968
C 3.6132 0.0520 1.4157
H -3.4460 1.0231 0.7564
H -2.7722 1.1261 -0.8769
H -1.8392 1.7308 0.4722
H -4.0482 -2.4152 -1.1391
H -3.8551 -0.6866 -1.4803
H -2.5988 -1.8696 -3.1484
H -0.2447 -1.1220 -2.5799
H -1.4574 0.1227 -2.3313
H -0.3019 -1.6916 -0.1852
H 1.4683 -0.9955 0.6952
H 2.2146 2.4549 -0.5087
H 4.3466 3.5529 0.2008
H 5.9137 2.3161 1.6768
H 3.4335 -0.9532 1.7842

## C=C[C@@H](CC=O)Cc1ccc(C)cc1, C13H16O

Rotational constants (GHz): 1.381, 0.372, 0.323

30
C=C[C@@H](CC=O)Cc1ccc(C)cc1 C13H16O
C -4.0117 1.8703 -0.2478
C -2.7065 2.0095 -0.4763
C -1.7184 0.8832 -0.3904
C -1.0747 0.5861 -1.7462
C -0.2346 1.6694 -2.3585
O -0.0212 2.7565 -1.8765
C -0.6794 1.1640 0.7140
C 0.3699 0.0921 0.8161
C 0.0602 -1.1651 1.3370
C 1.0150 -2.1726 1.3895
C 2.3127 -1.9584 0.9236
C 3.3522 -3.0401 1.0108
C 2.6219 -0.7035 0.4042
C 1.6659 0.3068 0.3516
H -4.4375 0.9092 0.0123
H -4.6871 2.7111 -0.3117
H -2.3022 2.9824 -0.7311
H -2.2666 -0.0205 -0.1072
H -0.4317 -0.2982 -1.6791
H -1.8448 0.3347 -2.4826
H 0.2098 1.4026 -3.3356
H -1.2184 1.2481 1.6596
H -0.2066 2.1258 0.5207
H -0.9391 -1.3563 1.7093
H 0.7513 -3.1390 1.8006
H 4.1091 -2.9199 0.2378
H 2.9033 -4.0257 0.8992
H 3.8588 -3.0158 1.9765
H 3.6219 -0.5120 0.0359
H 1.9283 1.2754 -0.0556

## NC[SiH2]CCO, C3H11NOSi

Rotational constants (GHz): 3.226, 2.346, 1.511

17
NC[SiH2]CCO C3H11NOSi
N 1.1863 1.5611 -0.0995
C -0.1727 1.5761 -0.6733
Si -1.2875 0.3925 0.2776
C -0.8378 -1.4056 0.0327
C 0.5952 -1.7907 0.4087
O 1.5581 -1.2471 -0.4666
H 1.1673 1.8988 0.8542
H 1.8029 2.1764 -0.6135
H -0.6205 2.5747 -0.7002
H -0.1075 1.2286 -1.7063
H -1.1544 0.7424 1.7142
H -2.6867 0.6318 -0.1378
H -1.5372 -1.9943 0.6356
H -1.0121 -1.6840 -1.0097
H 0.7997 -1.5018 1.4465
H 0.7087 -2.8723 0.3489
H 1.5984 -0.2867 -0.3115

## N[C@@H](Cc1ccccc1)C(=O)NCS, C10H14N2OS

Rotational constants (GHz): 1.595, 0.241, 0.236

28
N[C@@H](Cc1ccccc1)C(=O)NCS C10H14N2OS
N -0.2089 0.0136 1.6967
C -0.7504 -0.5032 0.4437
C 0.1912 -0.1541 -0.7159
C 0.3082 1.3318 -0.9145
C 1.4477 2.0262 -0.5117
C 1.5304 3.4087 -0.6616
C 0.4696 4.1131 -1.2161
C -0.6727 3.4292 -1.6243
C -0.7509 2.0510 -1.4738
C -0.8932 -2.0178 0.4765
O -1.5073 -2.6162 -0.3930
N -0.2719 -2.6396 1.5060
C -0.1701 -4.0705 1.5159
S 1.0643 -4.7501 0.3607
H -0.9299 0.0530 2.4053
H 0.1179 0.9622 1.5592
H -1.7444 -0.1129 0.2041
H 1.1730 -0.5842 -0.5072
H -0.2022 -0.6313 -1.6130
H 2.2786 1.4791 -0.0845
H 2.4231 3.9308 -0.3476
H 0.5313 5.1854 -1.3341
H -1.4996 3.9701 -2.0627
H -1.6389 1.5226 -1.7977
H 0.3499 -2.0673 2.0565
H 0.1253 -4.4065 2.5053
H -1.1386 -4.4903 1.2649
H 0.3685 -4.4326 -0.7376